Computed positions (Å), relaxed positions (Å), forces (eV/Å, ±0.009) and work on the way back, half of force times distance (eV), a distorted molecule. Atoms in the order of the SMILES, hydrogens last

C=C[C@H](O/C=C/OC(F)(F)F)C(C)=O

atom x y z x0 y0 z0 Fx Fy Fz work
C1 1.24 1.91 -2.60 1.24 1.91 -2.60 0.02 -0.02 0.00 0.00
C2 1.73 1.04 -1.72 1.73 1.04 -1.72 0.04 0.03 -0.03 0.00
C3 0.92 0.31 -0.70 0.92 0.31 -0.70 0.00 0.01 0.00 0.00
O4 -0.45 0.60 -0.90 -0.45 0.60 -0.90 -0.23 0.10 -0.10 0.00
C5 -1.33 -0.17 -0.22 -1.33 -0.17 -0.22 2.33 -2.16 1.99 0.00
C6 -0.92 -1.16 0.71 -1.04 -1.12 0.67 -9.64 4.33 -4.08 0.75
O7 -2.12 -1.73 1.31 -2.12 -1.73 1.31 1.63 0.01 -0.22 0.00
C8 -2.19 -3.07 1.16 -2.19 -3.07 1.16 -0.05 0.22 0.08 0.00
F9 -3.21 -3.50 1.87 -3.21 -3.50 1.87 -0.08 -0.08 0.00 0.00
F10 -2.37 -3.43 -0.11 -2.37 -3.43 -0.11 -0.02 -0.05 -0.03 0.00
F11 -1.08 -3.68 1.59 -1.08 -3.68 1.59 0.06 -0.08 0.01 0.00
C12 1.41 0.74 0.69 1.41 0.74 0.69 0.00 0.02 0.06 0.00
C13 0.78 1.97 1.29 0.78 1.97 1.29 0.01 0.02 0.01 0.00
O14 2.31 0.12 1.22 2.31 0.12 1.22 -0.02 -0.01 -0.03 0.00
H15 1.89 2.41 -3.30 1.89 2.41 -3.30 -0.01 -0.01 0.01 0.00
H16 0.18 2.12 -2.65 0.18 2.12 -2.65 -0.01 0.01 0.00 0.00
H17 2.80 0.83 -1.67 2.80 0.83 -1.67 -0.03 0.00 0.00 0.00
H18 1.09 -0.77 -0.79 1.09 -0.77 -0.79 -0.04 -0.01 0.00 0.00
H19 -2.35 0.07 -0.45 -2.35 0.07 -0.45 0.05 -0.24 0.22 0.00
H20 -0.06 -1.44 0.99 -0.06 -1.44 0.99 5.99 -2.08 2.12 0.00
H21 1.35 2.27 2.17 1.35 2.27 2.17 0.00 -0.01 -0.01 0.00
H22 0.75 2.77 0.56 0.75 2.77 0.56 0.00 0.01 -0.01 0.00
H23 -0.25 1.75 1.57 -0.25 1.75 1.57 0.00 0.00 0.00 0.00

Sum of the work: 0.75 eV. Energy above the relaxed shape: 0.68 eV